# Calculated enthalpies of isomers (gas phase, 298.15 K)

## C10H12N2O2 (±0.2 kcal/mol)

isomer: ΔH relative to the lowest isomer listed (kcal/mol)
- C/N=C(/C[N+](=O)[O-])c1ccc(C)cc1: 0.0
- C/N=C(\C[N+](=O)[O-])c1ccc(C)cc1: 0.6

## C6H7BrO3 (±0.5 kcal/mol)

- COC(=O)/C=C/C(=O)CBr: 5.6
- CC(=O)C(=O)/C=C\[C@@H](O)Br: 12.5
- OC(O)(Br)Cc1ccco1: 0.0
- O=C(Br)/C=C/[C@@H](O)[C@@H]1CO1: 33.1

## C5H7NO3S (±0.5 kcal/mol)

- CS(=O)(=O)C(=O)CCC#N: 40.9
- C=C[C@@H](N=C=O)S(C)(=O)=O: 42.3
- C=C[C@@H](OC#N)S(C)(=O)=O: 73.1
- NC(=O)C1=CCCS1(=O)=O: 24.2
- CS(=O)(=O)[C@@H]1O[C@H]1CC#N: 64.8
- C=C[C@@H](S/C=C\O)[N+](=O)[O-]: 111.3
- CC(=O)NC(=S)CC(=O)O: 0.0
- C=C(/C=C/[N+](=O)[O-])[S@@](C)=O: 125.2

## C13H18F2N2OS (±0.8 kcal/mol)

- C[C@@H]1CC[C@@](NC(=O)Nc2cccs2)(C(C)(F)F)C1: 0.0
- C[C@@H]1CC[C@@H](C(F)F)[C@H]1/C(CN)=C(/O)c1ccsn1: 30.1

## C5H9F3N2 (±0.5 kcal/mol)

- C[C@@H]1C[C@H]1NNC(F)(F)F: 38.0
- FC(F)(F)N1CCNCC1: 3.1
- NCC/C=N/CC(F)(F)F: 9.9
- N[C@@H]1CCN(C(F)(F)F)C1: 0.0
- NN1CC[C@@H](C(F)(F)F)C1: 19.4

## C5H9ClO3S (±0.2 kcal/mol)

- CS(=O)(=O)/C=C\[C@@H](O)CCl: 1.6
- CS(=O)(=O)/C=C/[C@@H](O)CCl: 0.0